Conformers of C=CC[C@H]1CC[C@H](CC(=O)O)C1, calculated (isolated molecules, atoms numbered as in the SMILES, hydrogens last, ±0.4 kJ/mol)

conformer,shape,relative energy (kJ/mol)
1,C1-C2-C3-C4 -118°; C2-C3-C4-C5 63°; C6-C7-C8-C9 175°; C7-C8-C9-O10 -8°; C8-C9-O11-H26 179°,0.0
2,C1-C2-C3-C4 118°; C2-C3-C4-C5 176°; C6-C7-C8-C9 174°; C7-C8-C9-O10 -10°; C8-C9-O11-H26 179°,0.2
3,C1-C2-C3-C4 -117°; C2-C3-C4-C5 178°; C6-C7-C8-C9 174°; C7-C8-C9-O10 -7°; C8-C9-O11-H26 179°,0.6
4,C1-C2-C3-C4 -116°; C2-C3-C4-C5 178°; C6-C7-C8-C9 66°; C7-C8-C9-O10 13°; C8-C9-O11-H26 -178°,1.6
5,C1-C2-C3-C4 116°; C2-C3-C4-C5 62°; C6-C7-C8-C9 67°; C7-C8-C9-O10 13°; C8-C9-O11-H26 -178°,1.6